**Computed tautomeric equilibria (gas phase, 298.15 K, ±0.4 to 0.8 kcal/mol)**

| tautomer A | tautomer B | ΔH (A to B) (kcal/mol) | ΔG (A to B) (kcal/mol) | B at equilibrium (%) |
| --- | --- | --- | --- | --- |
| CS(=O)COC(S)=CCF | CS(=O)COC(=S)CCF | -13.6 | -13.1 | >99 |
| CS(=O)COC(S)=CCO | CS(=O)COC(=S)CCO | -14.6 | -13.0 | >99 |
| CS(=O)COC(S)=Cc1ccc(C(F)(F)F)cc1 | CS(=O)COC(=S)Cc1ccc(C(F)(F)F)cc1 | -10.3 | -10.6 | >99 |
| CSC=C(S)OCBr | CSCC(=S)OCBr | -11.0 | -10.6 | >99 |